Geometry (computed, gas phase, Å, at the energy minimum)

**CP(C)c1ccc([C@@H]2CO2)s1, C8H11OPS**

Rotational constants (GHz): 2.368, 0.411, 0.395

22
C8H11OPS
H 0.693 -0.618 -3.336
C -0.149 0.561 0.818
C 1.149 1.006 0.801
C 1.853 0.673 -0.387
H -2.695 -0.904 3.185
S -0.505 -0.276 -0.652
H -2.574 2.418 0.856
P -1.320 0.812 2.175
C 1.476 -0.560 -2.589
H 2.874 0.949 -0.603
H 2.655 -2.168 -3.550
H 1.575 1.562 1.623
H -1.053 -1.488 2.901
C 2.618 -1.472 -2.721
H -3.070 0.767 0.433
C 1.079 -0.028 -1.270
H -3.624 1.509 1.946
O 2.729 -0.095 -3.084
C -2.787 1.427 1.254
H -2.206 -1.407 1.554
H 3.156 -1.751 -1.824
C -1.873 -0.917 2.470

**CP(C)c1ccc(CCl)s1, C7H10ClPS**

Rotational constants (GHz): 1.923, 0.413, 0.389

20
C7H10ClPS
H 1.573 2.630 -0.767
C -0.831 -0.332 -1.550
C 0.767 -3.406 -0.102
C -1.281 2.055 1.628
H 0.985 3.723 0.490
S 0.426 -0.725 0.634
C 0.227 -2.064 -0.426
H -1.382 0.152 -2.343
C -0.420 0.343 -0.427
H 0.579 -3.692 0.928
P -0.707 2.105 -0.117
H 0.343 -4.150 -0.768
H -0.689 -2.396 -2.348
Cl 2.552 -3.486 -0.315
H -1.410 3.078 1.981
H -0.575 1.544 2.283
H -2.244 1.552 1.680
C 1.016 2.682 0.167
C -0.461 -1.702 -1.552
H 1.531 2.090 0.923

**CP(C)c1ccc(CN)s1, C7H12NPS**

Rotational constants (GHz): 2.184, 0.536, 0.500

22
C7H12NPS
C 0.114 1.841 0.071
H 1.085 0.402 3.759
H 1.492 -1.131 3.018
H 0.487 2.370 2.192
C -1.657 -0.590 -2.522
C 0.496 0.265 1.740
P -0.297 0.646 -2.462
H -2.549 -0.168 -2.061
H -1.884 -0.812 -3.565
C 1.084 -0.427 -3.027
H 0.942 -0.652 -4.084
H -0.010 2.823 -0.360
N -0.464 -0.983 3.692
H -1.396 -1.517 -2.011
H -0.793 -1.743 3.110
C 0.025 0.698 -0.682
H 2.026 0.108 -2.916
C 0.716 -0.369 3.083
H -1.217 -0.308 3.725
H 1.138 -1.362 -2.469
C 0.381 1.596 1.446
S 0.281 -0.688 0.322